## Conformers, computed (gas phase, atoms numbered as in the SMILES, hydrogens last, ±0.1 kcal/mol)

### COC(=O)c1cc(B(O)O)c(N(C)C)c2cnoc12

conformer: shape | ΔE (kcal/mol)
1: C1-O2-C3-O4 -1°; O2-C3-C5-C6 -3°; C6-C7-B8-O9 -179°; C7-B8-O9-H24 0°; C7-B8-O10-H25 -180° | 0.00
2: C1-O2-C3-O4 0°; O2-C3-C5-C6 2°; C6-C7-B8-O9 167°; C7-B8-O9-H24 2°; C7-B8-O10-H25 178° | 0.57
3: C1-O2-C3-O4 -1°; O2-C3-C5-C6 -5°; C6-C7-B8-O9 -135°; C7-B8-O9-H24 176°; C7-B8-O10-H25 7° | 4.68
4: C1-O2-C3-O4 0°; O2-C3-C5-C6 180°; C6-C7-B8-O9 144°; C7-B8-O9-H24 -176°; C7-B8-O10-H25 172° | 6.69
5: C1-O2-C3-O4 0°; O2-C3-C5-C6 4°; C6-C7-B8-O9 -31°; C7-B8-O9-H24 172°; C7-B8-O10-H25 -176° | 7.62

### COC(=O)c1cc(B(OC#N)OC(C)=O)ccc1C(F)F

1: C1-O2-C3-O4 0°; O2-C3-C5-C6 -21°; C6-C7-B8-O9 -4°; C7-B8-O9-C10 169°; C7-B8-O12-C13 139° | 0.00
2: C1-O2-C3-O4 0°; O2-C3-C5-C6 21°; C6-C7-B8-O9 15°; C7-B8-O9-C10 -179°; C7-B8-O12-C13 35° | 0.46
3: C1-O2-C3-O4 3°; O2-C3-C5-C6 -153°; C6-C7-B8-O9 -162°; C7-B8-O9-C10 -179°; C7-B8-O12-C13 35° | 0.71
4: C1-O2-C3-O4 -4°; O2-C3-C5-C6 152°; C6-C7-B8-O9 -4°; C7-B8-O9-C10 167°; C7-B8-O12-C13 140° | 0.93
5: C1-O2-C3-O4 4°; O2-C3-C5-C6 -150°; C6-C7-B8-O9 -1°; C7-B8-O9-C10 167°; C7-B8-O12-C13 140° | 1.04

### COC(=O)c1cc(Br)cc(Br)c1C(=O)N[C@@H]1CCN[C@@H]2CNN[C@@H]21

1: C1-O2-C3-O4 0°; O2-C3-C5-C6 21°; C10-C12-C13-O14 -98°; C12-C13-N15-C16 -176°; C13-N15-C16-C17 -119°; N15 on C16 equatorial; C21 on C20 equatorial; N23 on C24 axial | 0.00
2: C1-O2-C3-O4 0°; O2-C3-C5-C6 -24°; C10-C12-C13-O14 97°; C12-C13-N15-C16 -179°; C13-N15-C16-C17 -83°; N15 on C16 equatorial; C21 on C20 equatorial; N23 on C24 axial | 0.75
3: C1-O2-C3-O4 0°; O2-C3-C5-C6 -25°; C10-C12-C13-O14 98°; C12-C13-N15-C16 -175°; C13-N15-C16-C17 -83°; N15 on C16 equatorial; C21 on C20 equatorial; N23 on C24 axial | 1.93
4: C1-O2-C3-O4 7°; O2-C3-C5-C6 -146°; C10-C12-C13-O14 -107°; C12-C13-N15-C16 -177°; C13-N15-C16-C17 -81°; N15 on C16 equatorial; C21 on C20 equatorial; N23 on C24 axial | 2.16
5: C1-O2-C3-O4 -5°; O2-C3-C5-C6 134°; C10-C12-C13-O14 -72°; C12-C13-N15-C16 -16°; C13-N15-C16-C17 -88°; N15 on C16 equatorial; C21 on C20 equatorial; N23 on C24 axial | 4.30

### COC(=O)c1cc(Br)cc(Br)c1C(=O)N[C@@H]1CCN[C@@H]2CNN[C@H]21

1: C1-O2-C3-O4 1°; O2-C3-C5-C6 -34°; C10-C12-C13-O14 91°; C12-C13-N15-C16 -179°; C13-N15-C16-C17 -139°; N15 on C16 equatorial; C21 on C20 equatorial; N23 on C24 equatorial; hydrogen bond N23-H···O4 2.20 Å | 0.00
2: C1-O2-C3-O4 -7°; O2-C3-C5-C6 151°; C10-C12-C13-O14 103°; C12-C13-N15-C16 178°; C13-N15-C16-C17 -102°; N15 on C16 equatorial; C21 on C20 equatorial; N23 on C24 equatorial | 0.19
3: C1-O2-C3-O4 -7°; O2-C3-C5-C6 150°; C10-C12-C13-O14 103°; C12-C13-N15-C16 180°; C13-N15-C16-C17 -98°; N15 on C16 equatorial; C21 on C20 equatorial; N23 on C24 equatorial | 0.23
4: C1-O2-C3-O4 6°; O2-C3-C5-C6 -148°; C10-C12-C13-O14 -106°; C12-C13-N15-C16 -178°; C13-N15-C16-C17 -87°; N15 on C16 equatorial; C21 on C20 equatorial; N23 on C24 equatorial | 0.39
5: C1-O2-C3-O4 -2°; O2-C3-C5-C6 169°; C10-C12-C13-O14 91°; C12-C13-N15-C16 -177°; C13-N15-C16-C17 -169°; N15 on C16 equatorial; C21 on C20 equatorial; N23 on C24 equatorial | 1.76